Bond dissociation enthalpies, computed (gas phase, 298.15 K, from a machine-learned potential, ±0.02 eV)

C=CCOCC#N

bond: radicals formed | bond dissociation enthalpy (eV)
C-O: allyl radical, [CH2]C=C + N#CC[O] | 3.196
C-O: C=CC[O] + [CH2]C#N | 3.302
C-H: C=C[CH]OCC#N + hydrogen atom, [H] | 3.612
C-H: C=CCO[CH]C#N + hydrogen atom, [H] | 3.844
C-C: vinyl radical, [CH]=C + [CH2]OCC#N | 4.297
C-H: C=[C]COCC#N + hydrogen atom, [H] | 4.745
C-H: [CH]=CCOCC#N + hydrogen atom, [H] | 4.843
C-C: [CH2]OCC=C + [C]#N | 4.966

C=CCOCC(=O)OC

C-O: allyl radical, [CH2]C=C + COC(=O)C[O] | 3.136
C-O: C=CC[O] + [CH2]C(=O)OC | 3.463
C-H: C=C[CH]OCC(=O)OC + hydrogen atom, [H] | 3.551
C-C: [CH2]OCC=C + CO[C]=O | 3.827
C-H: C=CCO[CH]C(=O)OC + hydrogen atom, [H] | 3.830
C-O: C=CCOCC([O])=O + methyl radical, [CH3] | 3.834
C-C: vinyl radical, [CH]=C + [CH2]OCC(=O)OC | 4.253
C-O: C=CCOC[C]=O + methoxy radical, C[O] | 4.302
C-H: [CH2]OC(=O)COCC=C + hydrogen atom, [H] | 4.315
C-H: C=[C]COCC(=O)OC + hydrogen atom, [H] | 4.729
C-H: [CH]=CCOCC(=O)OC + hydrogen atom, [H] | 4.824

C=CCOCC(C)(C)C

C-O: allyl radical, [CH2]C=C + CC(C)(C)C[O] | 3.037
C-H: C=C[CH]OCC(C)(C)C + hydrogen atom, [H] | 3.489
C-C: [CH2]OCC=C + tert-butyl radical, C[C](C)C | 3.685
C-O: C=CC[O] + [CH2]C(C)(C)C | 3.794
C-C: C=CCOC[C](C)C + methyl radical, [CH3] | 3.844
C-H: C=CCO[CH]C(C)(C)C + hydrogen atom, [H] | 4.168
C-C: vinyl radical, [CH]=C + [CH2]OCC(C)(C)C | 4.198
C-H: [CH2]C(C)(C)COCC=C + hydrogen atom, [H] | 4.443
C-H: C=[C]COCC(C)(C)C + hydrogen atom, [H] | 4.724
C-H: [CH]=CCOCC(C)(C)C + hydrogen atom, [H] | 4.842